Relaxed molecules, calculated positions (Å). Atoms in the order of the SMILES, hydrogens last

20
C5H11NO2S
C -0.08 0.47 -3.12
C 0.63 -0.12 -1.93
O -0.35 -0.32 -0.91
C 0.11 -0.86 0.24
N 1.34 -1.14 0.41
C -1.00 -1.01 1.24
S -0.65 -0.17 2.82
C -0.26 1.45 2.13
O 0.62 -0.73 3.33
H -0.85 -0.21 -3.49
H -0.55 1.41 -2.86
H 0.63 0.64 -3.93
H 1.10 -1.08 -2.16
H 1.41 0.54 -1.55
H 1.48 -1.48 1.35
H -1.14 -2.05 1.52
H -1.94 -0.61 0.85
H 0.61 1.35 1.48
H -1.12 1.83 1.59
H -0.02 2.09 2.98

Bonds of each atom but hydrogen, with their lengths:
C1: C2 1.51, H10 1.09, H11 1.08, H12 1.09
C2: C1 1.51, O3 1.43, H13 1.09, H14 1.09
O3: C2 1.43, C4 1.35
C4: O3 1.35, N5 1.27, C6 1.50
N5: C4 1.27, H15 1.01
C6: C4 1.50, S7 1.82, H16 1.09, H17 1.09
S7: C6 1.82, C8 1.80, O9 1.48
C8: S7 1.80, H18 1.09, H19 1.08, H20 1.09
O9: S7 1.48

Double bonds: C4=N5, S7=O9

SMILES: CCOC(=N)C[S@](C)=O


26
C12H11NO2
C -1.90 -2.30 4.42
C -1.48 -1.86 3.23
C -1.26 -0.46 2.94
C -0.83 0.00 1.74
C -0.65 1.41 1.47
C -0.16 1.97 0.35
C 0.37 1.27 -0.83
C 0.09 1.78 -2.10
C 0.58 1.16 -3.24
C 1.37 0.03 -3.10
N 1.89 -0.64 -4.30
O 1.59 -0.16 -5.38
O 2.59 -1.63 -4.14
C 1.69 -0.49 -1.85
C 1.19 0.14 -0.72
H -2.06 -3.36 4.60
H -2.10 -1.62 5.23
H -1.29 -2.56 2.42
H -1.46 0.25 3.74
H -0.63 -0.71 0.95
H -0.99 2.09 2.25
H -0.20 3.05 0.27
H -0.52 2.66 -2.20
H 0.36 1.53 -4.23
H 2.33 -1.35 -1.78
H 1.47 -0.22 0.26

Bonds of each atom but hydrogen, with their lengths:
C1: C2 1.34, H16 1.09, H17 1.08
C2: C1 1.34, C3 1.45, H18 1.09
C3: C2 1.45, C4 1.36, H19 1.09
C4: C3 1.36, C5 1.45, H20 1.08
C5: C4 1.45, C6 1.34, H21 1.09
C6: C5 1.34, C7 1.47, H22 1.08
C7: C6 1.47, C8 1.40, C15 1.40
C8: C7 1.40, C9 1.39, H23 1.08
C9: C8 1.39, C10 1.39, H24 1.08
C10: C9 1.39, N11 1.47, C14 1.39
N11: C10 1.47, O12 1.22, O13 1.22
O12: N11 1.22
O13: N11 1.22
C14: C10 1.39, C15 1.39, H25 1.07
C15: C7 1.40, C14 1.39, H26 1.08

Double bonds: C1=C2, C3=C4, C5=C6, N11=O12
Aromatic bonds: C7:C8, C7:C15, C8:C9, C9:C10, C10:C14, C14:C15

C3=C4 E: C2 and C5 on opposite sides
C5=C6 Z: C4 and C7 on the same side

SMILES: C=C/C=C/C=C\c1ccc([N+](=O)[O-])cc1